**Vibrations (calculated, gas phase, harmonic)**

CC(C)(C)/N=C/C=C/CF, C8H14FN:

Vibrational wavenumbers, cm⁻¹: 22, 56, 80, 107, 197, 212, 224, 251, 275, 288, 292, 346, 360, 437, 441, 489, 547, 568, 776, 829, 933, 940, 944, 962, 988, 993, 1009, 1041, 1055, 1056, 1130, 1194, 1243, 1254, 1268, 1278, 1298, 1317, 1376, 1398, 1404, 1416, 1427, 1482, 1489, 1491, 1506, 1510, 1515, 1521, 1672, 1712, 3021, 3033, 3035, 3039, 3056, 3111, 3113, 3114, 3117, 3118, 3122, 3125, 3159, 3175
Zero-point energy: 544 kJ/mol
Entropy at 298.15 K (vibrations below 60 cm^-1 counted as 60): 449.6 J/(mol K)
Rotational constants (GHz): 3.730, 0.411, 0.408

CC(C)(C)/N=C\C=C\CF, C8H14FN:

Vibrational wavenumbers, cm⁻¹: 51, 64, 84, 160, 198, 198, 221, 233, 284, 306, 310, 317, 396, 397, 427, 562, 644, 682, 745, 788, 894, 938, 941, 950, 953, 963, 1004, 1045, 1058, 1060, 1115, 1148, 1244, 1254, 1268, 1275, 1281, 1326, 1401, 1402, 1421, 1426, 1437, 1481, 1490, 1493, 1505, 1508, 1509, 1523, 1670, 1706, 3035, 3040, 3043, 3044, 3067, 3085, 3112, 3112, 3120, 3125, 3136, 3137, 3148, 3242
Zero-point energy: 546 kJ/mol
Entropy at 298.15 K (vibrations below 60 cm^-1 counted as 60): 443.3 J/(mol K)
Rotational constants (GHz): 2.707, 0.588, 0.543